Calculated conformers (gas phase, atoms numbered as in the SMILES, hydrogens last, machine-learned potential, ±0.4 kJ/mol)

**C/C(=C/[SiH3])C1CCC1**

| conformer | shape | relative energy (kJ/mol) |
| --- | --- | --- |
| 1 | C1-C2-C5-C6 40° | 0.0 |
| 2 | C1-C2-C5-C6 49° | 4.1 |
| 3 | C1-C2-C5-C6 178° | 12.7 |
| 4 | C1-C2-C5-C6 126° | 13.6 |

**SC#CCS**

| conformer | shape | relative energy (kJ/mol) |
| --- | --- | --- |
| 1 | C3-C4-S5-H9 -58° | 0.0 |
| 2 | C3-C4-S5-H9 180° | 4.5 |

**N[C@@](CCO)(c1nnc(CC[N+](=O)[O-])o1)C(F)(F)C(F)F**

| conformer | shape | relative energy (kJ/mol) |
| --- | --- | --- |
| 1 | H22-N1-C2-C3 -161°; N1-C2-C3-C4 74°; C2-C3-C4-O5 -66°; C3-C4-O5-H28 176°; N1-C2-C6-N7 2°; hydrogen bond N1-H···O5 2.08 Å | 0.0 |
| 2 | H22-N1-C2-C3 -170°; N1-C2-C3-C4 77°; C2-C3-C4-O5 -61°; C3-C4-O5-H28 159°; N1-C2-C6-N7 150°; hydrogen bond N1-H···O5 2.08 Å; hydrogen bond O5-H···O13 2.13 Å | 0.3 |
| 3 | H22-N1-C2-C3 179°; N1-C2-C3-C4 56°; C2-C3-C4-O5 59°; C3-C4-O5-H28 73°; N1-C2-C6-N7 14°; hydrogen bond O5-H···O13 2.01 Å | 1.7 |
| 4 | H22-N1-C2-C3 57°; N1-C2-C3-C4 62°; C2-C3-C4-O5 107°; C3-C4-O5-H28 -61°; N1-C2-C6-N7 -126°; hydrogen bond O5-H···N7 2.03 Å | 9.9 |
| 5 | H22-N1-C2-C3 -166°; N1-C2-C3-C4 58°; C2-C3-C4-O5 -68°; C3-C4-O5-H28 -63°; N1-C2-C6-N7 -130°; hydrogen bond N1-H···O5 2.05 Å | 12.1 |

**NCC(=O)/C=C/[C@@H](O)CCl**

| conformer | shape | relative energy (kJ/mol) |
| --- | --- | --- |
| 1 | H11-N1-C2-C3 -58°; N1-C2-C3-O4 -1°; C2-C3-C5-C6 -178°; C5-C6-C7-O8 -2°; C6-C7-O8-H18 176° | 0.0 |
| 2 | H11-N1-C2-C3 -23°; N1-C2-C3-O4 11°; C2-C3-C5-C6 -179°; C5-C6-C7-O8 -3°; C6-C7-O8-H18 176° | 2.4 |
| 3 | H11-N1-C2-C3 -57°; N1-C2-C3-O4 0°; C2-C3-C5-C6 179°; C5-C6-C7-O8 3°; C6-C7-O8-H18 74° | 3.2 |
| 4 | H11-N1-C2-C3 54°; N1-C2-C3-O4 -2°; C2-C3-C5-C6 -1°; C5-C6-C7-O8 4°; C6-C7-O8-H18 71° | 5.4 |
| 5 | H11-N1-C2-C3 54°; N1-C2-C3-O4 -1°; C2-C3-C5-C6 175°; C5-C6-C7-O8 134°; C6-C7-O8-H18 171° | 6.0 |